Torsional energies, computed (isolated molecules, the rest relaxed at each angle, atoms numbered as in the SMILES, hydrogens last, ±0.1 kcal/mol)

C#CCCc1cccc(C)c1:

C2-C3-C4-C5 angle (degrees): torsional energy (kcal/mol)
- -150: 1.7
- -120: 3.6
- -90: 1.6
- -60: 0.3
- -30: 2.8
- 0: 5.1
- 30: 2.8
- 60: 0.3
- 90: 1.6
- 120: 3.6
- 150: 1.7
- 180: 0.0

CN(C[SiH3])N=O:

C1-N2-C3-Si4 angle (degrees): torsional energy (kcal/mol)
- -150: 0.9
- -120: 3.5
- -90: 2.7
- -60: 2.2
- -30: 3.5
- 0: 4.6
- 30: 3.5
- 60: 2.2
- 90: 2.7
- 120: 3.5
- 150: 0.9
- 180: 0.0

COCC(C)=C=O:

O2-C3-C4-C5 angle (degrees): torsional energy (kcal/mol)
- -150: 2.0
- -120: 2.4
- -90: 0.9
- -60: 0.0
- -30: 2.2
- 0: 4.4
- 30: 2.2
- 60: 0.0
- 90: 0.9
- 120: 2.4
- 150: 2.0
- 180: 1.3

CC(=S)c1cccs1:

C1-C2-C4-C5 angle (degrees): torsional energy (kcal/mol)
- -150: 2.1
- -120: 5.4
- -90: 8.6
- -60: 5.5
- -30: 1.6
- 0: 0.0
- 30: 1.6
- 60: 5.5
- 90: 8.6
- 120: 5.4
- 150: 2.1
- 180: 1.0